## Bonds broken and formed, computed (isolated molecules, 298.15 K, bond dissociation enthalpies in kJ/mol, machine-learned potential, ±2 kJ/mol)

C=Cc1nc(S(C)(=O)=O)cs1 + CCl -> Cc1nc(S(C)(=O)=O)cs1 + C=CCl: ΔH 3.5 kJ/mol
  broken: C-C in C=Cc1nc(S(C)(=O)=O)cs1 493.6, C-Cl in CCl 349.7
  formed: C-C in Cc1nc(S(C)(=O)=O)cs1 443.8, C-Cl in C=CCl 396.0